Effects of one substituent (computed, gas phase, 298.15 K, from a machine-learned potential, ±0.5 kcal/mol):

**Bond dissociation enthalpy**

substituent: molecule; product; bond dissociation enthalpy (kcal/mol)
vinyl: C=CC(N)C(=O)OCF; C=C[CH]C(=O)OCF + [NH2]; 67.4
amino: NC(N)C(=O)OCF; [NH2] + N[CH]C(=O)OCF; 68.3
phenyl: NC(C(=O)OCF)c1ccccc1; [NH2] + O=C([CH]c1ccccc1)OCF; 69.5
acetamido: CC(=O)NC(N)C(=O)OCF; CC(=O)N[CH]C(=O)OCF + [NH2]; 71.5
cyclopropyl: NC(C(=O)OCF)C1CC1; [NH2] + O=C([CH]C1CC1)OCF; 76.1
formyl: NC(C=O)C(=O)OCF; [NH2] + O=C[CH]C(=O)OCF; 77.9
tert-butyl: CC(C)(C)C(N)C(=O)OCF; CC(C)(C)[CH]C(=O)OCF + [NH2]; 80.2
H: NCC(=O)OCF; [NH2] + [CH2]C(=O)OCF; 82.4

vinyl: C=CC(O)Cc1ccccc1; C=C[CH]Cc1ccccc1 + [OH]; 82.4
4-fluorophenyl: OC(Cc1ccccc1)c1ccc(F)cc1; [OH] + Fc1ccc([CH]Cc2ccccc2)cc1; 85.5
dimethylamino: CN(C)C(O)Cc1ccccc1; CN(C)[CH]Cc1ccccc1 + [OH]; 93.0
cyclopropyl: OC(Cc1ccccc1)C1CC1; [OH] + [CH](Cc1ccccc1)C1CC1; 95.1
methyl: CC(O)Cc1ccccc1; C[CH]Cc1ccccc1 + [OH]; 97.3
cyanomethyl: N#CCC(O)Cc1ccccc1; N#CC[CH]Cc1ccccc1 + [OH]; 97.5
methoxymethyl: COCC(O)Cc1ccccc1; COC[CH]Cc1ccccc1 + [OH]; 97.7
methoxy: COC(O)Cc1ccccc1; CO[CH]Cc1ccccc1 + [OH]; 100.2

**Proton affinity**

substituent: molecule; product; proton affinity (kcal/mol)
fluoro: COc1cc(F)on1; COc1cc(F)o[nH+]1; 202.9
carbamoyl: COc1cc(C(N)=O)on1; COc1cc(C(N)=O)o[nH+]1; 205.0
H: COc1ccon1; COc1cco[nH+]1; 207.9
ethynyl: C#Cc1cc(OC)no1; C#Cc1cc(OC)[nH+]o1; 208.4
silyl: COc1cc([SiH3])on1; COc1cc([SiH3])o[nH+]1; 211.2
dimethylphosphino: COc1cc(P(C)C)on1; COc1cc(P(C)C)o[nH+]1; 214.5
aminomethyl: COc1cc(CN)on1; COc1cc(CN)o[nH+]1; 215.1
trimethylsilyl: COc1cc([Si](C)(C)C)on1; COc1cc([Si](C)(C)C)o[nH+]1; 217.2